Bond lengths and angles of NC[C@H]1COCN[C@H](CCO)[C@H](Cl)C1 (computed, isolated molecules, atoms numbered as in the SMILES, hydrogens last)

bond: length (Å)
N1-C2: 1.462
C2-C3: 1.529
C3-C4: 1.523
C4-O5: 1.421
O5-C6: 1.417
C6-N7: 1.435
N7-C8: 1.462
C8-C9: 1.530
C9-C10: 1.522
C10-O11: 1.414
C8-C12: 1.543
C12-Cl13: 1.808
C12-C14: 1.527
C14-C3: 1.529
N1-H15: 1.010
N1-H16: 1.012
C2-H17: 1.097
C2-H18: 1.092
C3-H19: 1.093
C4-H20: 1.094
C4-H21: 1.091
C6-H22: 1.088
C6-H23: 1.093
N7-H24: 1.012
C8-H25: 1.095
C9-H26: 1.093
C9-H27: 1.092
C10-H28: 1.089
C10-H29: 1.098
O11-H30: 0.966
C12-H31: 1.089
C14-H32: 1.090
C14-H33: 1.092

angle: value (degrees)
N1-C2-C3: 111.7
C2-C3-C4: 111.3
C2-C3-C14: 109.6
C4-C3-C14: 113.5
C3-C4-O5: 110.5
C4-O5-C6: 113.6
O5-C6-N7: 115.9
C6-N7-C8: 117.1
N7-C8-C9: 109.9
N7-C8-C12: 116.0
C9-C8-C12: 110.1
C8-C9-C10: 113.3
C9-C10-O11: 113.1
C8-C12-Cl13: 109.7